Electron affinities of radicals, calculated (isolated molecules, 298.15 K, machine-learned potential, ±0.6 kcal/mol):

| radical | anion | electron affinity (kcal/mol) |
| --- | --- | --- |
| [CH2]C(=O)CC(=O)c1cccc([N+](=O)[O-])c1 | [CH2-]C(=O)CC(=O)c1cccc([N+](=O)[O-])c1 | 61.2 |
| CC(=O)[CH]C(=O)c1cccc([N+](=O)[O-])c1 | CC(=O)[CH-]C(=O)c1cccc([N+](=O)[O-])c1 | 78.9 |